A distorted molecule: calculated forces (eV/Å, ±0.009) and positions (Å); atoms in the order of the SMILES, hydrogens last

**Cc1ccc(-c2cccc(C(F)F)c2)cc1**

Energy above the relaxed shape: 0.322 eV

28
forces, positions
C -0.015 -0.005 -0.005 -3.171 3.677 -0.580
C -0.004 -0.002 0.017 -2.254 2.511 -0.345
C -0.020 0.021 -0.011 -2.217 1.870 0.895
C -0.001 0.000 -0.022 -1.389 0.777 1.112
C 0.002 -0.003 0.024 -0.566 0.291 0.093
C 0.032 0.031 0.073 0.324 -0.867 0.326
C 0.023 0.017 -0.026 -0.094 -1.948 1.107
C 0.057 0.035 0.052 0.745 -3.033 1.325
C -0.075 -0.024 0.048 2.018 -3.060 0.766
C -1.201 -0.377 -0.321 2.441 -1.990 -0.016
C 3.746 2.194 3.361 3.759 -2.025 -0.646
F -0.491 0.083 -1.250 3.878 -1.275 -1.738
F -0.264 -1.102 -0.717 4.243 -3.246 -0.859
C -0.088 0.022 0.048 1.604 -0.902 -0.231
C 0.017 -0.033 -0.003 -0.600 0.932 -1.146
C -0.007 0.029 -0.012 -1.432 2.024 -1.358
H 0.000 0.003 0.000 -3.207 4.329 0.291
H 0.010 0.001 0.003 -4.188 3.337 -0.779
H 0.002 0.000 0.004 -2.845 4.266 -1.435
H 0.014 -0.006 -0.012 -2.837 2.238 1.702
H 0.005 -0.005 0.009 -1.362 0.314 2.088
H -0.023 -0.005 -0.001 -1.090 -1.947 1.526
H -0.001 0.001 0.002 0.403 -3.867 1.921
H -0.014 -0.006 -0.029 2.669 -3.907 0.923
H -1.696 -0.855 -1.205 4.569 -1.544 0.096
H -0.007 -0.012 -0.035 1.953 -0.070 -0.826
H -0.003 0.009 -0.002 0.015 0.562 -1.955
H -0.001 -0.009 0.013 -1.444 2.503 -2.329